# Isomers of C14H20N2O3S (calculated, gas phase, 298.15 K, ±0.013 eV)

isomer	ΔH relative to the lowest isomer listed (eV)
O=C(N[C@H]1CSCC[C@H]1NO)c1ccccc1CCO	0.000
O=C(N[C@H]1CSCC[C@@H]1NO)c1ccccc1CCO	0.040